Bonds broken and formed, calculated (isolated molecules, 298.15 K, bond dissociation enthalpies in kcal/mol, from a machine-learned potential, ±0.5 kcal/mol)

CCC(Cl)C1CC1 + hydrogen peroxide (OO) → OCC(Cl)C1CC1 + methanol (CO): ΔH -47.3 kcal/mol
  broken: C-C in CCC(Cl)C1CC1 90.0, O-O in hydrogen peroxide (OO) 50.1
  formed: C-O in OCC(Cl)C1CC1 95.6, C-O in methanol (CO) 91.8